Isomers of C8H10N2O3, computed (gas phase, 298.15 K, from a machine-learned potential, ±2 kJ/mol)

isomer: ΔH relative to the lowest isomer listed (kJ/mol)
CC(=O)c1cc[nH]c1CNC(=O)O: 0
Nc1ccc(NC(=O)O)c(CO)c1: 12
Cc1c(OCC(N)=O)ccnc1O: 51
CC(=O)Cc1ccnc(OCO)n1: 109
COC(=O)[C@H](CO)c1ccncn1: 116
CCOc1c(C)cnnc1C(=O)O: 186
COC(=O)Oc1cccc(NN)c1: 188
COC(=O)[C@H](c1cc[nH]n1)[C@H]1CO1: 264
OCc1cc(/C=N/O)cnc1CO: 293
COC(=O)COc1nc2c([nH]1)CC2: 313
CCOc1cnc([N+](=O)[O-])cc1C: 395
CCc1cccc(NO)c1[N+](=O)[O-]: 509